Enthalpies of homolysis, computed (gas phase, 298.15 K, machine-learned potential, ±0.5 kcal/mol)

O=C(O)C=CP

bond,radicals formed,enthalpy of homolysis (kcal/mol)
P-H,O=C(O)C=C[PH] + [H],76.6
C-P,[CH]=CC(=O)O + [PH2],83.4
C-C,O=[C]O + [CH]=CP,103.4
C-H,O=C(O)C=[C]P + [H],105.2
C-O,O=[C]C=CP + [OH],109.2
O-H,[O]C(=O)C=CP + [H],110.2
C-H,O=C(O)[C]=CP + [H],110.8

CC#CCCCCc1ccccc1

bond,radicals formed,enthalpy of homolysis (kcal/mol)
C-C,[CH2]CCC#CC + [CH2]c1ccccc1,77.4
C-C,[CH2]C#CC + [CH2]CCc1ccccc1,78.1
C-H,CC#CCCC[CH]c1ccccc1 + [H],87.1
C-H,CC#C[CH]CCCc1ccccc1 + [H],88.1
C-H,[CH2]C#CCCCCc1ccccc1 + [H],90.6
C-C,[CH2]CC#CC + [CH2]Cc1ccccc1,90.7
C-H,CC#CCC[CH]Cc1ccccc1 + [H],99.4
C-H,CC#CC[CH]CCc1ccccc1 + [H],99.7
C-C,[CH2]CCCC#CC + [c]1ccccc1,102.7
C-H,CC#CCCCCc1[c]cccc1 + [H],112.3
C-H,CC#CCCCCc1c[c]ccc1 + [H],112.4
C-H,CC#CCCCCc1cc[c]cc1 + [H],112.9
C-C,[C]#CC + [CH2]CCCc1ccccc1,124.2
C-C,[CH3] + [C]#CCCCCc1ccccc1,124.9

CC1NC1C(N)=O

bond,radicals formed,enthalpy of homolysis (kcal/mol)
C-C,CC1[CH]N1 + N[C]=O,96.2
N-H,CC1[N]C1C(N)=O + [H],97.1
C-C,[CH3] + NC(=O)C1[CH]N1,97.8
C-H,[CH2]C1NC1C(N)=O + [H],98.9
C-N,CC1NC1[C]=O + [NH2],100.6
C-H,C[C]1NC1C(N)=O + [H],103.2
C-H,CC1N[C]1C(N)=O + [H],103.8
N-H,CC1NC1C([NH])=O + [H],112.8

CC(=O)OCC(=O)SCC(=O)O

bond,radicals formed,enthalpy of homolysis (kcal/mol)
C-S,CC(=O)OCC(=O)[S] + [CH2]C(=O)O,71.6
C-S,CC(=O)OC[C]=O + O=C(O)C[S],76.1
C-C,[CH2]OC(C)=O + O=[C]SCC(=O)O,80.9
C-O,CC([O])=O + [CH2]C(=O)SCC(=O)O,81.1
C-C,[CH2]SC(=O)COC(C)=O + O=[C]O,84.5
C-H,CC(=O)OCC(=O)S[CH]C(=O)O + [H],89.1
C-H,CC(=O)O[CH]C(=O)SCC(=O)O + [H],91.2
C-C,[CH3] + O=[C]OCC(=O)SCC(=O)O,96.5
C-H,[CH2]C(=O)OCC(=O)SCC(=O)O + [H],98.8
C-O,C[C]=O + [O]CC(=O)SCC(=O)O,99.1
C-O,CC(=O)OCC(=O)SC[C]=O + [OH],108.1
O-H,CC(=O)OCC(=O)SCC([O])=O + [H],109.1

CC(C)(C)N1CCOC(C2CC2)C1

bond,radicals formed,enthalpy of homolysis (kcal/mol)
C-N,C[C](C)C + C1COC(C2CC2)C[N]1,75.9
C-C,[CH3] + C[C](C)N1CCOC(C2CC2)C1,81.2
C-H,CC(C)(C)N1[CH]COC(C2CC2)C1 + [H],92.2
C-H,CC(C)(C)N1[CH]C(C2CC2)OCC1 + [H],92.9
C-H,CC(C)(C)N1CCO[C](C2CC2)C1 + [H],94.7
C-H,CC(C)(C)N1C[CH]OC(C2CC2)C1 + [H],96.9
C-C,CC(C)(C)N1C[CH]OCC1 + [CH]1CC1,98.3
C-H,[CH2]C(C)(C)N1CCOC(C2CC2)C1 + [H],101.4
C-H,CC(C)(C)N1CCOC([C]2CC2)C1 + [H],107.8
C-H,CC(C)(C)N1CCOC(C2[CH]C2)C1 + [H],109.2

NC(=O)c1ccncc1F

bond,radicals formed,enthalpy of homolysis (kcal/mol)
C-C,N[C]=O + Fc1[c]ccnc1,101.8
C-N,[NH2] + O=[C]c1ccncc1F,102.1
C-H,NC(=O)c1ccn[c]c1F + [H],108.2
C-H,NC(=O)c1c[c]ncc1F + [H],109.3
N-H,[NH]C(=O)c1ccncc1F + [H],114.9
C-H,NC(=O)c1[c]cncc1F + [H],115.8
C-F,NC(=O)c1[c]cncc1 + [F],124.0